Distorted molecules: calculated positions (Å) and forces (kcal/mol/Å, ±0.2); atoms in the order of the SMILES, hydrogens last

O/C=C\c1cccc(CO)c1:

Energy above the relaxed shape: 215.2 kcal/mol

atom x y z Fx Fy Fz
O1 1.772 2.537 -1.171 -64.9 -17.8 -24.0
C2 2.470 2.049 -0.181 107.3 24.8 13.9
C3 2.306 0.913 0.469 54.0 -25.6 42.7
C4 1.250 -0.020 0.247 -78.3 136.1 12.8
C5 1.387 -1.207 -0.118 26.3 -284.6 66.7
C6 0.167 -2.271 0.010 109.6 202.4 -53.1
C7 -1.041 -1.942 -0.023 93.3 280.9 33.1
C8 -1.153 -0.250 0.049 -307.9 -315.9 -61.9
C9 -2.763 -0.030 -0.216 162.8 172.6 49.5
O10 -3.633 -0.656 0.521 -40.2 -34.6 2.5
C11 -0.194 0.423 0.239 218.4 156.4 12.1
H12 1.051 1.854 -1.266 14.9 31.7 -11.6
H13 3.504 2.558 -0.108 -45.6 -12.4 4.7
H14 3.215 0.519 1.056 -37.3 20.1 -19.0
H15 2.315 -1.912 0.348 -37.2 55.7 -50.5
H16 0.318 -3.138 0.248 70.1 -222.8 35.2
H17 -1.780 -2.429 -0.211 -198.8 -132.2 -28.0
H18 -2.857 0.311 -1.173 -32.7 -23.9 -69.1
H19 -2.604 1.372 0.036 -24.0 -61.2 4.3
H20 -3.295 -0.619 1.401 0.0 -3.6 22.4
H21 -0.478 1.407 0.010 10.1 53.8 17.2

C=C(C)c1cccs1:

Energy above the relaxed shape: 193.3 kcal/mol

atom x y z Fx Fy Fz
C1 -0.210 1.052 -1.749 -96.7 122.1 -208.5
C2 -0.682 0.113 -1.159 -14.6 -203.7 225.6
C3 -1.891 -0.824 -1.279 -208.6 486.9 32.3
C4 0.207 -0.322 0.129 10.8 127.9 21.5
C5 0.916 0.791 0.936 33.6 -14.7 -37.8
C6 1.680 0.359 2.116 -399.0 -312.4 -365.7
C7 1.298 -1.000 2.176 7.6 50.3 2.5
S8 0.195 -1.705 1.095 16.2 14.1 -2.8
H9 -0.958 1.345 -2.664 36.7 -8.0 39.3
H10 0.546 1.663 -1.818 99.2 56.7 17.8
H11 -2.725 -0.549 -0.466 48.6 -30.9 -44.7
H12 -2.133 -0.419 -2.312 -27.3 -21.6 22.8
H13 -1.498 -1.535 -1.418 187.4 -423.6 -51.9
H14 1.259 1.821 0.567 -32.4 -34.9 -1.9
H15 2.208 0.762 2.588 315.1 245.8 287.3
H16 1.506 -1.570 2.971 23.4 -54.1 64.3